**Effects of one substituent, calculated (isolated molecules, 298.15 K, from a machine-learned potential, ±0.5 kcal/mol)**

Bond dissociation enthalpy

substituent: molecule | product | bond dissociation enthalpy (kcal/mol)
H: CC#Cc1ccon1 | CC#Cc1[c]con1 + [H] | 122.1
amino: CC#Cc1cc(N)on1 | CC#Cc1[c]c(N)on1 + [H] | 122.4
tert-butyl: CC#Cc1cc(C(C)(C)C)on1 | CC#Cc1[c]c(C(C)(C)C)on1 + [H] | 121.6
nitro: CC#Cc1cc([N+](=O)[O-])on1 | CC#Cc1[c]c([N+](=O)[O-])on1 + [H] | 123.7
carbamoyl: CC#Cc1cc(C(N)=O)on1 | CC#Cc1[c]c(C(N)=O)on1 + [H] | 123.3
carboxymethyl: CC#Cc1cc(CC(=O)O)on1 | CC#Cc1[c]c(CC(=O)O)on1 + [H] | 121.6

nitro: CC(=O)NCNC[N+](=O)[O-] | CC(=O)NCN[CH][N+](=O)[O-] + [H] | 85.8
acetyl: CC(=O)CNCNC(C)=O | CC(=O)[CH]NCNC(C)=O + [H] | 79.2
benzyl: CC(=O)NCNCCc1ccccc1 | CC(=O)NCN[CH]Cc1ccccc1 + [H] | 90.4
dimethylamino: CC(=O)NCNCN(C)C | CC(=O)NCN[CH]N(C)C + [H] | 93.2
isopropyl: CC(=O)NCNCC(C)C | CC(=O)NCN[CH]C(C)C + [H] | 91.4
amino: CC(=O)NCNCN | CC(=O)NCN[CH]N + [H] | 92.4
bromo: CC(=O)NCNCBr | CC(=O)NCN[CH]Br + [H] | 97.0
trifluoromethyl: CC(=O)NCNCC(F)(F)F | CC(=O)NCN[CH]C(F)(F)F + [H] | 92.0
cyano: CC(=O)NCNCC#N | CC(=O)NCN[CH]C#N + [H] | 82.3
methylthio: CSCNCNC(C)=O | CS[CH]NCNC(C)=O + [H] | 89.0
methylsulfonyl: CC(=O)NCNCS(C)(=O)=O | CC(=O)NCN[CH]S(C)(=O)=O + [H] | 89.7
methoxycarbonyl: COC(=O)CNCNC(C)=O | COC(=O)[CH]NCNC(C)=O + [H] | 80.4
chloro: CC(=O)NCNCCl | CC(=O)NCN[CH]Cl + [H] | 95.7
methoxy: COCNCNC(C)=O | CO[CH]NCNC(C)=O + [H] | 94.8
fluoro: CC(=O)NCNCF | CC(=O)NCN[CH]F + [H] | 100.9
acetoxy: CC(=O)NCNCOC(C)=O | CC(=O)NCN[CH]OC(C)=O + [H] | 95.5
aminomethyl: CC(=O)NCNCCN | CC(=O)NCN[CH]CN + [H] | 89.8
hydroxymethyl: CC(=O)NCNCCO | CC(=O)NCN[CH]CO + [H] | 93.6
mercapto: CC(=O)NCNCS | CC(=O)NCN[CH]S + [H] | 92.9
phenyl: CC(=O)NCNCc1ccccc1 | CC(=O)NCN[CH]c1ccccc1 + [H] | 81.3

Imine formation with methylamine with CN

substituent: molecule | product | reaction enthalpy (kcal/mol)
chloro: O=C(CCl)Cc1cccs1 | CN=C(CCl)Cc1cccs1 + O | -2.1
carboxy: O=C(O)CC(=O)Cc1cccs1 | CN=C(CC(=O)O)Cc1cccs1 + O | -2.1
4-aminophenyl: Nc1ccc(CC(=O)Cc2cccs2)cc1 | CN=C(Cc1ccc(N)cc1)Cc1cccs1 + O | -0.2
cyclopropyl: O=C(Cc1cccs1)CC1CC1 | CN=C(Cc1cccs1)CC1CC1 + O | -0.8
trimethylsilyl: C[Si](C)(C)CC(=O)Cc1cccs1 | CN=C(Cc1cccs1)C[Si](C)(C)C + O | 1.6
methylthio: CSCC(=O)Cc1cccs1 | CN=C(CSC)Cc1cccs1 + O | -1.1
H: CC(=O)Cc1cccs1 (2-(2-oxopropyl)thiophene) | CN=C(C)Cc1cccs1 + O | -1.0
trifluoromethoxy: O=C(COC(F)(F)F)Cc1cccs1 | CN=C(COC(F)(F)F)Cc1cccs1 + O | -2.3